Loss of water by substituent (calculated, gas phase, 298.15 K, from a machine-learned potential, ±0.5 kcal/mol):

substituent: molecule | product | reaction enthalpy (kcal/mol)
formyl: COC(O)(O)CC=O | COC(O)=CC=O + O | 4.1
acetyl: COC(O)(O)CC(C)=O | COC(O)=CC(C)=O + O | 5.7
4-cyanophenyl: COC(O)(O)Cc1ccc(C#N)cc1 | COC(O)=Cc1ccc(C#N)cc1 + O | 15.9
2-thienyl: COC(O)(O)Cc1cccs1 | COC(O)=Cc1cccs1 + O | 17.0
phenyl: COC(O)(O)Cc1ccccc1 | COC(O)=Cc1ccccc1 + O | 17.4
H: COC(C)(O)O | C=C(O)OC + O | 19.3
acetamido: COC(O)(O)CNC(C)=O | COC(O)=CNC(C)=O + O | 20.4